A distorted molecule: computed positions (Å) and forces (kJ/mol/Å, ±0.9); atoms in the order of the SMILES, hydrogens last

**CC(=O)/C=C\[C@@H]1C[C@H]1C(F)F**

Energy above the relaxed shape: 26.6 kJ/mol

21
positions, forces
C 2.527 2.076 -1.936 1.9 -1.8 4.3
C 1.543 1.080 -1.376 0.4 4.9 -0.2
O 1.653 -0.110 -1.600 0.3 -4.3 -0.3
C 0.453 1.661 -0.555 3.7 3.7 -2.5
C -0.500 0.973 0.093 -5.2 -1.1 0.2
C -0.679 -0.480 0.139 -5.0 8.0 -3.2
C -2.092 -1.022 0.160 -0.9 8.5 -1.7
C -1.268 -1.070 1.401 40.8 -101.7 -55.2
C -0.714 -2.435 1.784 -168.3 387.6 483.0
F -1.664 -3.040 2.600 55.1 -15.0 -87.3
F 0.351 -2.209 2.647 -25.8 -48.7 -90.2
H 3.295 1.557 -2.500 -0.6 0.6 0.4
H 2.980 2.650 -1.126 -0.8 -1.4 -1.8
H 2.007 2.784 -2.581 -1.6 2.4 -2.1
H 0.443 2.741 -0.479 0.3 -1.0 0.6
H -1.233 1.547 0.654 1.9 -1.6 -1.2
H 0.060 -1.070 -0.378 1.9 1.3 -1.7
H -2.268 -1.945 -0.373 -2.2 0.0 -1.2
H -2.904 -0.313 0.129 -1.5 1.3 -2.1
H -1.516 -0.393 2.207 10.3 -24.6 11.3
H -0.451 -3.033 1.023 95.3 -217.2 -249.3